**Calculated bonds broken and formed (gas phase, 298.15 K, bond dissociation enthalpies in kJ/mol, from a machine-learned potential, ±2 kJ/mol)**

C=CCOC(=O)COS(C)(=O)=O + N → C=CCOC(=O)CN + CS(=O)(=O)O: ΔH -3 kJ/mol
  broken: C-O in C=CCOC(=O)COS(C)(=O)=O 345, N-H in N 449
  formed: C-N in C=CCOC(=O)CN 345, O-H in CS(=O)(=O)O 452

C=CCOC(=O)CP(C)C + C → C=C(C)COC(=O)CP(C)C + [H][H]: ΔH 37 kJ/mol
  broken: C-H in C=CCOC(=O)CP(C)C 458, C-H in C 438
  formed: C-C in C=C(C)COC(=O)CP(C)C 424, H-H in [H][H] 435

C=CCOC(=O)CS + O → C=CC(O)OC(=O)CS + [H][H]: ΔH 48 kJ/mol
  broken: C-H in C=CCOC(=O)CS 350, O-H in O 496
  formed: C-O in C=CC(O)OC(=O)CS 363, H-H in [H][H] 435

CC#CCC(=O)OC + N → COC(N)=O + CC#CC: ΔH -33 kJ/mol
  broken: C-C in CC#CCC(=O)OC 334, N-H in N 449
  formed: C-N in COC(N)=O 436, C-H in CC#CC 380